Conformers (calculated, isolated molecules, atoms numbered as in the SMILES, hydrogens last, ±0.1 kcal/mol)

**OC[C@]1(Cl)CC[C@@H](O)CN1**

conformer,shape,energy above the lowest (kcal/mol)
1,H11-O1-C2-C3 64°; O1-C2-C3-Cl4 -65°; C6-C7-O8-H19 58°; C2 on C3 equatorial; Cl4 on C3 axial; O8 on C7 equatorial,0.00
2,H11-O1-C2-C3 64°; O1-C2-C3-Cl4 -64°; C6-C7-O8-H19 -174°; C2 on C3 equatorial; Cl4 on C3 axial; O8 on C7 equatorial,0.28
3,H11-O1-C2-C3 -58°; O1-C2-C3-Cl4 58°; C6-C7-O8-H19 -56°; C2 on C3 equatorial; Cl4 on C3 axial; O8 on C7 equatorial,1.53
4,H11-O1-C2-C3 48°; O1-C2-C3-Cl4 178°; C6-C7-O8-H19 54°; C2 on C3 equatorial; Cl4 on C3 axial; O8 on C7 equatorial,1.75
5,H11-O1-C2-C3 48°; O1-C2-C3-Cl4 179°; C6-C7-O8-H19 -173°; C2 on C3 equatorial; Cl4 on C3 axial; O8 on C7 equatorial,2.04

**COC(=O)[C@H](C=O)/C=C/C=O**

conformer,shape,energy above the lowest (kcal/mol)
1,C1-O2-C3-O4 0°; O2-C3-C5-C6 -69°; C3-C5-C6-O7 -122°; C3-C5-C8-C9 -123°; C8-C9-C10-O11 -180°,0.00
2,C1-O2-C3-O4 -1°; O2-C3-C5-C6 113°; C3-C5-C6-O7 -129°; C3-C5-C8-C9 -114°; C8-C9-C10-O11 -179°,0.08
3,C1-O2-C3-O4 2°; O2-C3-C5-C6 -154°; C3-C5-C6-O7 -131°; C3-C5-C8-C9 -109°; C8-C9-C10-O11 -179°,0.49
4,C1-O2-C3-O4 -1°; O2-C3-C5-C6 36°; C3-C5-C6-O7 -139°; C3-C5-C8-C9 -21°; C8-C9-C10-O11 -179°,0.88

**O=C(Br)CCC(=O)C(F)(F)F**

conformer,shape,energy above the lowest (kcal/mol)
1,O1-C2-C4-C5 5°; C2-C4-C5-C6 69°; C4-C5-C6-O7 8°; C5-C6-C8-F9 -177°,0.00
2,O1-C2-C4-C5 2°; C2-C4-C5-C6 69°; C4-C5-C6-O7 14°; C5-C6-C8-F9 -174°,0.02
3,O1-C2-C4-C5 -1°; C2-C4-C5-C6 179°; C4-C5-C6-O7 -2°; C5-C6-C8-F9 -62°,0.69
4,O1-C2-C4-C5 142°; C2-C4-C5-C6 -57°; C4-C5-C6-O7 2°; C5-C6-C8-F9 -177°,1.28